**Bonds broken and formed (calculated, isolated molecules, 298.15 K, bond dissociation enthalpies in kJ/mol, ±2 kJ/mol)**

C=CC(CC)OC(C)=N + hydrogen fluoride, F → fluoromethane, CF + C=CC(CC)OC=N
Broken: C-C in C=CC(CC)OC(C)=N 395.6, F-H in hydrogen fluoride, F 570.3
Formed: C-F in fluoromethane, CF 461.5, C-H in C=CC(CC)OC=N 420.7
ΔH = 965.9 - 882.2 = 83.7 kJ/mol

CC(=O)N1CCN(F)CC1 + hydrogen bromide, Br → bromomethane, CBr + O=CN1CCN(F)CC1
Broken: C-C in CC(=O)N1CCN(F)CC1 362.2, Br-H in hydrogen bromide, Br 364.7
Formed: C-Br in bromomethane, CBr 293.5, C-H in O=CN1CCN(F)CC1 395.4
ΔH = 726.9 - 688.9 = 38.0 kJ/mol

C=C(C)C(CO)CCC#N + water, O → C=C(C)C(O)CO + CCC#N
Broken: C-C in C=C(C)C(CO)CCC#N 331.7, O-H in water, O 496.4
Formed: C-O in C=C(C)C(O)CO 357.7, C-H in CCC#N 430.4
ΔH = 828.1 - 788.1 = 40.0 kJ/mol

C=C(C)c1cccc(CCl)c1 + ammonia, N → methylamine, CN + C=Cc1cccc(CCl)c1
Broken: C-C in C=C(C)c1cccc(CCl)c1 391.6, N-H in ammonia, N 448.6
Formed: C-N in methylamine, CN 352.4, C-H in C=Cc1cccc(CCl)c1 432.0
ΔH = 840.2 - 784.4 = 55.8 kJ/mol

O=C(OCO)OCc1ccc([N+](=O)[O-])cc1 + hydrogen bromide, Br → O=[N+]([O-])c1ccc(Br)cc1 + COC(=O)OCO
Broken: C-C in O=C(OCO)OCc1ccc([N+](=O)[O-])cc1 426.6, Br-H in hydrogen bromide, Br 364.7
Formed: C-Br in O=[N+]([O-])c1ccc(Br)cc1 342.1, C-H in COC(=O)OCO 419.0
ΔH = 791.3 - 761.1 = 30.2 kJ/mol